# Reaction thermochemistry (computed, isolated molecules, 298.15 K, ±0.017 to 0.04 eV)

reaction	ΔH (eV)	ΔG (eV)
ON=CCC1CC1 + hydrogen ([H][H]) → ONCCC1CC1	-0.620	-0.221
ON=CCC1CC1 + chlorine (ClCl) → ON=CCC1CC1Cl + hydrogen chloride (Cl)	-1.217	-1.188
ON=CCC1CC1 + chlorine (ClCl) → ON=CCC1(Cl)CC1 + hydrogen chloride (Cl)	-1.297	-1.268
ON=CCC1CC1 + methane (C) → C=NO + ethylcyclopropane (CCC1CC1)	0.299	0.232
ON=CCC1CC1 + hydrogen ([H][H]) → CC(C)CC=NO	-1.651	-1.307
ON=CCC1CC1 + hydrogen ([H][H]) → CCCCC=NO	-1.569	-1.241
ON=CCC1CC1 + methane (C) → methylcyclopropane (CC1CC1) + CC=NO	0.103	0.028
ON=CCC1CCC1 + methane (C) → C=NO + ethylcyclobutane (CCC1CCC1)	0.307	0.241
ON=CCC1CCC1 + chlorine (ClCl) → ON=CC(Cl)C1CCC1 + hydrogen chloride (Cl)	-1.306	-1.279
ON=CCC1CCC1 + hydrogen ([H][H]) → CCCCCC=NO	-1.463	-1.162
ON=CCC1CCC1 + chlorine (ClCl) → ON=CCC1CC(Cl)C1 + hydrogen chloride (Cl)	-1.393	-1.359
ON=CCC1CCC1 + hydrogen ([H][H]) → ONCCC1CCC1	-0.583	-0.206
ON=CCC1CCC1 + hydrogen ([H][H]) → CCC(C)CC=NO	-1.498	-1.169
ON=CCC1CCC1 + methane (C) → methylcyclobutane (CC1CCC1) + CC=NO	0.110	0.033
ON=CCC1CO1 + chlorine (ClCl) → ON=CCC1OC1Cl + hydrogen chloride (Cl)	-1.317	-1.276
ON=CCC1CO1 + methane (C) → C=NO + ethyloxirane (CCC1CO1)	0.270	0.203
ON=CCC1CO1 + chlorine (ClCl) → ON=CC(Cl)C1CO1 + hydrogen chloride (Cl)	-1.193	-1.163
ON=CCC1CO1 + hydrogen ([H][H]) → ONCCC1CO1	-0.650	-0.236
ON=CCC1CO1 + methane (C) → methyloxirane (CC1CO1) + CC=NO	0.066	-0.010
ON=CCC1CO1 + water (O) → OCC(O)CC=NO	-1.071	-0.580
ON=CCOc1ccccc1 + methane (C) → CC=NO + anisole (COc1ccccc1)	0.129	0.038
ON=CCOc1ccccc1 + chlorine (ClCl) → ON=CCOc1ccc(Cl)cc1 + hydrogen chloride (Cl)	-1.235	-1.206
ON=CCOc1ccccc1 + hydrogen ([H][H]) → ONCCOc1ccccc1	-0.710	-0.330
ON=CCOc1ccccc1 + chlorine (ClCl) → ON=CCOc1cccc(Cl)c1 + hydrogen chloride (Cl)	-1.255	-1.223
ON=CCOc1ccccc1 + methane (C) → C=NO + CCOc1ccccc1	0.194	0.111
ON=CCOc1ccccc1 + nitric acid (O[N+](=O)[O-]) → O=[N+]([O-])c1ccccc1OCC=NO + water (O)	-1.050	-0.972
ON=CCOc1ccccc1 + chlorine (ClCl) → ON=CC(Cl)Oc1ccccc1 + hydrogen chloride (Cl)	-1.308	-1.278
ON=CCOc1ccccc1 + nitric acid (O[N+](=O)[O-]) → O=[N+]([O-])c1ccc(OCC=NO)cc1 + water (O)	-1.344	-1.270
ON=CCS + methane (C) → C=NO + CCS	0.275	0.202
ON=CCS + chlorine (ClCl) → ON=CC(S)Cl + hydrogen chloride (Cl)	-1.101	-1.080
ON=CCS + hydrogen ([H][H]) → ONCCS	-0.668	-0.282
ON=CCS + methane (C) → CC=NO + methanethiol (CS)	0.108	0.025
ON=CC[SiH3] + chlorine (ClCl) → ON=CC([SiH3])Cl + hydrogen chloride (Cl)	-1.089	-1.066
ON=CC[SiH3] + methane (C) → C=NO + CC[SiH3]	0.386	0.309
ON=CC[SiH3] + methane (C) → CC=NO + C[SiH3]	0.050	-0.001
ON=CC[SiH3] + hydrogen ([H][H]) → ONCC[SiH3]	-0.529	-0.162
ON=CCc1ccc(C(F)(F)F)cc1 + hydrogen ([H][H]) → ONCCc1ccc(C(F)(F)F)cc1	-0.673	-0.284
ON=CCc1ccc(C(F)(F)F)cc1 + chlorine (ClCl) → ON=CC(Cl)c1ccc(C(F)(F)F)cc1 + hydrogen chloride (Cl)	-1.163	-1.129
ON=CCc1ccc(C(F)(F)F)cc1 + chlorine (ClCl) → ON=CCc1ccc(C(F)(F)F)cc1Cl + hydrogen chloride (Cl)	-1.238	-1.192
ON=CCc1ccc(C(F)(F)F)cc1 + methane (C) → C=NO + CCc1ccc(C(F)(F)F)cc1	0.274	0.182
ON=CCc1ccc(C(F)(F)F)cc1 + chlorine (ClCl) → ON=CCc1ccc(C(F)(F)F)c(Cl)c1 + hydrogen chloride (Cl)	-1.131	-1.096
ON=CCc1ccc(C(F)(F)F)cc1 + methane (C) → Cc1ccc(CC=NO)cc1 + fluoroform (FC(F)F)	0.235	0.122
ON=CCc1ccc(C(F)(F)F)cc1 + nitric acid (O[N+](=O)[O-]) → O=[N+]([O-])c1cc(C(F)(F)F)ccc1CC=NO + water (O)	-1.139	-1.059
ON=CCc1ccc(C(F)(F)F)cc1 + nitric acid (O[N+](=O)[O-]) → O=[N+]([O-])c1cc(CC=NO)ccc1C(F)(F)F + water (O)	-0.950	-0.873
ON=CCc1ccc(Cl)cc1 + nitric acid (O[N+](=O)[O-]) → O=[N+]([O-])c1cc(Cl)ccc1CC=NO + water (O)	-1.167	-1.078
ON=CCc1ccc(Cl)cc1 + chlorine (ClCl) → ON=CCc1ccc(Cl)c(Cl)c1 + hydrogen chloride (Cl)	-1.181	-1.151
ON=CCc1ccc(Cl)cc1 + chlorine (ClCl) → ON=CCc1ccc(Cl)cc1Cl + hydrogen chloride (Cl)	-1.244	-1.203
ON=CCc1ccc(Cl)cc1 + chlorine (ClCl) → ON=CC(Cl)c1ccc(Cl)cc1 + hydrogen chloride (Cl)	-1.176	-1.146
ON=CCc1ccc(Cl)cc1 + methane (C) → C=NO + CCc1ccc(Cl)cc1	0.285	0.198
ON=CCc1ccc(Cl)cc1 + hydrogen ([H][H]) → ONCCc1ccc(Cl)cc1	-0.668	-0.281
ON=CCc1ccc(Cl)cc1 + nitric acid (O[N+](=O)[O-]) → O=[N+]([O-])c1cc(CC=NO)ccc1Cl + water (O)	-0.995	-0.923
ON=CCc1ccc(Cl)cc1 + methane (C) → CC=NO + Cc1ccc(Cl)cc1	0.079	-0.039
ON=CCc1ccco1 + hydrogen ([H][H]) → ONCCc1ccco1	-0.681	-0.298
ON=CCc1ccco1 + chlorine (ClCl) → ON=CC(Cl)c1ccco1 + hydrogen chloride (Cl)	-1.152	-1.128
ON=CCc1ccco1 + nitric acid (O[N+](=O)[O-]) → O=[N+]([O-])c1ccc(CC=NO)o1 + water (O)	-1.102	-1.037
ON=CCc1ccco1 + chlorine (ClCl) → ON=CCc1occc1Cl + hydrogen chloride (Cl)	-1.152	-1.126
ON=CCc1ccco1 + methane (C) → CC=NO + 2-methylfuran (Cc1ccco1)	0.042	-0.046
ON=CCc1ccco1 + methane (C) → C=NO + 2-ethylfuran (CCc1ccco1)	0.261	0.183
ON=CCc1ccco1 + chlorine (ClCl) → ON=CCc1ccc(Cl)o1 + hydrogen chloride (Cl)	-1.145	-1.121
ON=CCc1ccco1 + nitric acid (O[N+](=O)[O-]) → O=[N+]([O-])c1ccoc1CC=NO + water (O)	-1.209	-1.133
ON=CCc1cccs1 + nitric acid (O[N+](=O)[O-]) → O=[N+]([O-])c1ccsc1CC=NO + water (O)	-1.261	-1.172
ON=CCc1cccs1 + chlorine (ClCl) → ON=CCc1ccc(Cl)s1 + hydrogen chloride (Cl)	-1.100	-1.079
ON=CCc1cccs1 + nitric acid (O[N+](=O)[O-]) → O=[N+]([O-])c1csc(CC=NO)c1 + water (O)	-1.260	-1.193
ON=CCc1cccs1 + chlorine (ClCl) → ON=CCc1cc(Cl)cs1 + hydrogen chloride (Cl)	-1.200	-1.173
ON=CCc1cccs1 + hydrogen ([H][H]) → ONCCc1cccs1	-0.661	-0.274
ON=CCc1cccs1 + methane (C) → C=NO + 2-ethylthiophene (CCc1cccs1)	0.272	0.191
ON=CCc1cccs1 + methane (C) → CC=NO + 2-methylthiophene (Cc1cccs1)	0.065	-0.037
ON=CCc1cccs1 + chlorine (ClCl) → ON=CC(Cl)c1cccs1 + hydrogen chloride (Cl)	-1.169	-1.140
ON=CCc1ccncc1 + chlorine (ClCl) → ON=CC(Cl)c1ccncc1 + hydrogen chloride (Cl)	-1.155	-1.124
ON=CCc1ccncc1 + chlorine (ClCl) → ON=CCc1ccncc1Cl + hydrogen chloride (Cl)	-1.247	-1.203
ON=CCc1ccncc1 + methane (C) → C=NO + CCc1ccncc1	0.270	0.189
ON=CCc1ccncc1 + chlorine (ClCl) → ON=CCc1ccnc(Cl)c1 + hydrogen chloride (Cl)	-1.338	-1.307
ON=CCc1ccncc1 + hydrogen ([H][H]) → ONCCc1ccncc1	-0.675	-0.280
ON=CCc1ccncc1 + nitric acid (O[N+](=O)[O-]) → O=[N+]([O-])c1cc(CC=NO)ccn1 + water (O)	-1.235	-1.156
ON=CCc1ccncc1 + nitric acid (O[N+](=O)[O-]) → O=[N+]([O-])c1cnccc1CC=NO + water (O)	-1.159	-1.064
ON=CCc1ccncc1 + methane (C) → CC=NO + Cc1ccncc1	0.059	-0.051
C#CC(=O)CC(=C)C + methylamine (CN) → C#CC(CC(=C)C)=NC + water (O)	-0.263	-0.210
C#CC(=O)CC(=C)C + chlorine (ClCl) → C#CC(=O)C(Cl)C(=C)C + hydrogen chloride (Cl)	-1.134	-1.102
C#CC(=O)CC(=C)C + methane (C) → acetylacetylene (C#CC(C)=O) + isobutene (C=C(C)C)	0.057	-0.020
C#CC(=O)CC(=C)C + bromine (BrBr) → C#CC(=O)CC(C)(Br)CBr	-1.232	-0.696
C#CC(=O)CC(=C)C + hydrogen cyanide (C#N) → C#CC(O)(C#N)CC(=C)C	-0.338	0.162
C#CC(=O)CC(=C)C + hydrogen chloride (Cl) → C#CC(=O)CC(C)CCl	-0.630	-0.144
C#CC(=O)CC(=C)C + water (O) → C#CC(O)(O)CC(=C)C	-0.237	0.294
C#CC(=O)CC(=C)C + hydrogen ([H][H]) → C#CC(O)CC(=C)C	-0.701	-0.291